Isomers, computed (gas phase, 298.15 K)

**C9H12N2OS (±0.6 kcal/mol)**

isomer	relative enthalpy (kcal/mol)
C[S@](=O)[C@@H]1CN1c1ccc(N)cc1	10.6
C[S@](=O)[N@]1C[C@H]1c1ccc(N)cc1	0.0

**C9H14ClNO4 (±0.2 kcal/mol)**

isomer	relative enthalpy (kcal/mol)
COC(=O)N1COC[C@H]2OCCC[C@]21Cl	0.6
COC(=O)N1COC[C@H]2OCCC[C@@]21Cl	0.0

**C15H17NO3S (±0.9 kcal/mol)**

isomer	relative enthalpy (kcal/mol)
Cc1ccc(O[C@H]2COc3ncsc3C2)c(CCO)c1	12.6
CC(C)c1cccc(Oc2ccc(S(N)(=O)=O)cc2)c1	4.0
CC(C)(C)c1ccc(S(=O)(=O)c2ccccc2)nc1O	0.0